Deprotonation enthalpies, calculated (gas phase, 298.15 K, from a machine-learned potential, ±0.02 eV):

**CSC(Br)CO**

ion formed	atom	deprotonation enthalpy (eV)
CSC(Br)C[O-]	O	15.669

**CCc1cc(Cl)c(O)c(C(=O)NC2CCCS2)c1**

ion formed	atom	deprotonation enthalpy (eV)
CCc1cc(Cl)c([O-])c(C(=O)NC2CCCS2)c1	O	14.274
CCc1cc(Cl)c(O)c(C(=O)[N-]C2CCCS2)c1	N	14.460

**CC(=O)C1C=CCCC1C1CCC1**

ion formed	atom	deprotonation enthalpy (eV)
CC(=O)[C-]1C=CCCC1C1CCC1	C	15.241
[CH2-]C(=O)C1C=CCCC1C1CCC1	C	15.780

**CC(=O)c1cccc(NCBr)c1**

ion formed	atom	deprotonation enthalpy (eV)
[CH2-]C(=O)c1cccc(NCBr)c1	C	15.558

**CS(=O)(=O)c1cnc(CN)cn1**

ion formed	atom	deprotonation enthalpy (eV)
[CH2-]S(=O)(=O)c1cnc(CN)cn1	C	15.497
CS(=O)(=O)c1cnc(C[NH-])cn1	N	16.008

**O=Cc1ccc(OO)cc1**

ion formed	atom	deprotonation enthalpy (eV)
O=Cc1ccc(O[O-])cc1	O	14.845

**N#Cn1nccc1NN**

ion formed	atom	deprotonation enthalpy (eV)
N#Cn1nccc1[N-]N	N	14.784
N#Cn1nccc1N[NH-]	N	15.857

**COCC=CNC(C)=O**

ion formed	atom	deprotonation enthalpy (eV)
COCC=C[N-]C(C)=O	N	15.152
[CH2-]C(=O)NC=CCOC	C	15.902

**NC(=O)COc1cccc(C(=O)O)c1**

ion formed	atom	deprotonation enthalpy (eV)
NC(=O)COc1cccc(C(=O)[O-])c1	O	14.562
[NH-]C(=O)COc1cccc(C(=O)O)c1	N	15.226
NC(=O)[CH-]Oc1cccc(C(=O)O)c1	C	15.800